## Electron affinities of radicals, computed (isolated molecules, 298.15 K, ±0.02 eV)

| radical | anion | electron affinity (eV) |
| --- | --- | --- |
| [CH2]C(=O)OC1CCCCC1Cc1ccccc1 | [CH2-]C(=O)OC1CCCCC1Cc1ccccc1 | 1.879 |
| C#CC=C[C](C=O)COC | C#CC=C[C-](C=O)COC | 2.364 |
| CS(=O)(=O)[C]1NC(=O)C1CF | CS(=O)(=O)[C-]1NC(=O)C1CF | 2.395 |
| C=Cc1cncc([O])c1 | C=Cc1cncc([O-])c1 | 2.662 |
| [CH2]S(=O)(=O)C1NC(=O)C1CF | [CH2-]S(=O)(=O)C1NC(=O)C1CF | 2.889 |
| CS(=O)(=O)C1NC(=O)[C]1CF | CS(=O)(=O)C1NC(=O)[C-]1CF | 3.051 |
| [C]#Cc1ncccc1C1CC1 | [C-]#Cc1ncccc1C1CC1 | 3.354 |
| [C]#CC=CC(C=O)COC | [C-]#CC=CC(C=O)COC | 3.393 |
| CS(=O)(=O)C1[N]C(=O)C1CF | CS(=O)(=O)C1[N-]C(=O)C1CF | 3.721 |
| [O]B(O)COO | [O-]B(O)COO | 3.787 |